## Reaction energies, calculated (gas phase, 298.15 K, ±0.7 kcal/mol)

| reaction | type | reaction enthalpy (kcal/mol) | ΔG (kcal/mol) |
| --- | --- | --- | --- |
| O=Cc1cc(C2CC2)no1 + chlorine, ClCl -> O=Cc1cc(C2CC2Cl)no1 + hydrogen chloride, Cl | chlorination of a saturated carbon | -27.3 | -26.7 |